# Computed reaction energies (isolated molecules, 298.15 K, ±0.5 kcal/mol)

| reaction | ΔH (kcal/mol) |
| --- | --- |
| Fc1nc[nH]n1 + chlorine (ClCl) ⇌ Fc1n[nH]c(Cl)n1 + hydrogen chloride (Cl) | -25.8 |
| Fc1nc[nH]n1 + nitric acid (O[N+](=O)[O-]) ⇌ O=[N+]([O-])c1nc(F)n[nH]1 + water (O) | -20.7 |
| O=C(O)C=CCF + 1,3-butadiene (C=CC=C) ⇌ O=C(O)C1CC=CCC1CF | -39.4 |
| O=C(O)C=CCF + bromine (BrBr) ⇌ O=C(O)C(Br)C(Br)CF | -22.7 |
| O=C(O)C=CCF + methylamine (CN) ⇌ CNC(=O)C=CCF + water (O) | -7.0 |
| O=C(O)C=CCF + methane (C) ⇌ C=CCF + acetic acid (CC(=O)O) | 4.8 |
| CS(=O)(=O)C=CCO + hydrogen bromide (Br) ⇌ CS(=O)(=O)CC(Br)CO | -19.6 |
| CS(=O)(=O)C=CCO + hydrogen chloride (Cl) ⇌ CS(=O)(=O)CC(Cl)CO | -17.8 |
| CS(=O)(=O)C=CCO ⇌ CS(=O)(=O)C=CC=O + hydrogen ([H][H]) | 18.8 |
| CS(=O)(=O)C=CCO + hydrogen ([H][H]) ⇌ CS(=O)(=O)CCCO | -33.0 |
| C#CCC(=O)Cl + methane (C) ⇌ propyne (C#CC) + acetyl chloride (CC(=O)Cl) | -1.9 |
| C#CCC(=O)Cl + hydrogen ([H][H]) ⇌ C=CCC(=O)Cl | -42.8 |
| C#CCC(=O)Cl + methane (C) ⇌ acetylene (C#C) + CCC(=O)Cl | 2.6 |
| C#CCC(=O)Cl + water (O) ⇌ carboxymethylacetylene (C#CCC(=O)O) + hydrogen chloride (Cl) | -9.6 |